**Computed conformers of CC(=O)N[C@H]1CCC=C[C@@H]1c1ccc(C#N)cc1 (isolated molecules, atoms numbered as in the SMILES, hydrogens last, ±0.004 eV)**

conformer	shape	relative energy (eV)
1	C1-C2-N4-C5 179°; C2-N4-C5-C6 163°; C9-C10-C11-C12 -24°	0.000
2	C1-C2-N4-C5 -175°; C2-N4-C5-C6 -67°; C9-C10-C11-C12 -45°	0.042
3	C1-C2-N4-C5 174°; C2-N4-C5-C6 135°; C9-C10-C11-C12 -48°	0.050
4	C1-C2-N4-C5 -177°; C2-N4-C5-C6 83°; C9-C10-C11-C12 159°	0.059
5	C1-C2-N4-C5 -13°; C2-N4-C5-C6 140°; C9-C10-C11-C12 -38°	0.110